Tautomeric equilibria (calculated, isolated molecules, 298.15 K, machine-learned potential, ±2 kJ/mol):

tautomer A: tautomer B, ΔH (A to B) (kJ/mol), ΔG (A to B) (kJ/mol), B at equilibrium (%)
N#CCOC(O)=NCO: N#CCOC(=O)NCO, -76.8, -79.2, >99
CC(O)=NC1CCCCC1S: CC(=O)NC1CCCCC1S, -49.3, -49.6, >99
C=C(O)NC1CCCCC1S: CC(=O)NC1CCCCC1S, -107.6, -109.9, >99
CC(O)=CC1COOC1: CC(=O)CC1COOC1, -37.4, -42.9, >99
C=C(O)CC1COOC1: CC(=O)CC1COOC1, -52.8, -55.8, >99
C#CC(=C1NC=CC(=S)N1)C1CCC(NO)CN1: C#CC(c1nccc(S)n1)C1CCC(NO)CN1, -7.9, -11.0, 99
C#CC(C1=NC(=S)CC=N1)C1CCC(NO)CN1: C#CC(c1nccc(S)n1)C1CCC(NO)CN1, -104.2, -104.6, >99
C#CC(=C1N=CCC(S)=N1)C1CCC(NO)CN1: C#CC(c1nccc(S)n1)C1CCC(NO)CN1, -89.1, -87.2, >99
C#CC(c1nc(=S)cc[nH]1)C1CCC(NO)CN1: C#CC(c1nccc(S)n1)C1CCC(NO)CN1, -20.0, -22.8, >99
O=C1C=CC(c2ccccc2)=NC1: Oc1ccc(-c2ccccc2)nc1, -73.5, -71.3, >99